## Calculated bonds broken and formed (isolated molecules, 298.15 K, bond dissociation enthalpies in kJ/mol, machine-learned potential, ±3 kJ/mol)

CC(=O)Nc1cccc(NC(=O)CC(=O)O)c1 + CCl -> C + O=C(O)CC(=O)Nc1cccc(NC(=O)CCl)c1: ΔH -10 kJ/mol
  broken: H-C in CC(=O)Nc1cccc(NC(=O)CC(=O)O)c1 409, C-Cl in CCl 350
  formed: H-C in C 438, C-Cl in O=C(O)CC(=O)Nc1cccc(NC(=O)CCl)c1 331